**Enthalpies of isomers, calculated (isolated molecules, 298.15 K, machine-learned potential, ±0.012 eV)**

C13H18N2OS

isomer,relative enthalpy (eV)
CSc1[nH]cnc1/C=C/[C@@H]1C[C@H]2COCC[C@H]21,0.000
CSc1[nH]cnc1/C=C\[C@@H]1C[C@@H]2COCC[C@@H]21,0.042
CSc1[nH]cnc1/C=C/[C@@H]1C[C@@H]2COCC[C@H]21,0.292
CSc1[nH]cnc1/C=C/[C@@H]1C[C@H]2COCC[C@@H]21,0.361

C12H11ClO4

isomer,relative enthalpy (eV)
CC(=O)O/C(O)=C/C(=O)Cc1ccc(Cl)cc1,0.000
CC(=O)O/C(O)=C\C(=O)Cc1ccc(Cl)cc1,0.394

C13H24N4S2

isomer,relative enthalpy (eV)
C#C[C@@H](S[C@@]1(NN)CCCSC1)N1CNCC[C@@H]1C,0.000
C#C[C@@H](S[C@@]1(NN)CCCSC1)N1CNCC[C@H]1C,0.075
C#C[C@@H](S[C@]1(NN)CCCSC1)N1CNCC[C@@H]1C,0.128
C#C[C@@H](S[C@]1(NN)CCCSC1)N1CNCC[C@H]1C,0.173

C5H9NO2S

isomer,relative enthalpy (eV)
NCCOC(=O)/C=C\S,0.000
NCCOC(=O)/C=C/S,0.075